**Enthalpies of isomers (calculated, isolated molecules, 298.15 K, ±3 kJ/mol)**

C13H9F3O

| isomer | ΔH relative to the lowest isomer listed (kJ/mol) |
| --- | --- |
| C#CCC(=C=O)Cc1ccc(C(F)(F)F)cc1 | 261 |
| CC#CC(=C=O)Cc1ccc(C(F)(F)F)cc1 | 238 |
| C#CCC(=O)/C=C/c1ccc(C(F)(F)F)cc1 | 223 |
| FC(F)(F)c1ccc(/C=C/c2ccco2)cc1 | 92 |
| O=C1C=CC=C[C@H]1c1ccc(C(F)(F)F)cc1 | 79 |
| FC(F)(F)c1cccc(Oc2ccccc2)c1 | 37 |
| FC(F)(F)c1ccc(Oc2ccccc2)cc1 | 35 |
| FC(F)(F)Oc1cccc(-c2ccccc2)c1 | 0 |

C8H17NO2

| isomer | ΔH relative to the lowest isomer listed (kJ/mol) |
| --- | --- |
| COO[C@H]1CCC[C@@H]1N(C)C | 326 |
| COO[C@H]1CCC[C@@H](CN)C1 | 262 |
| CC(C)(C)CC(C)(C)[N+](=O)[O-] | 206 |
| COC(=O)CC(C)(C)N(C)C | 22 |
| COC(=O)C(C)(C)CN(C)C | 19 |
| CC(=O)OC(C)(C)CN(C)C | 0 |